Conformers, calculated (gas phase, atoms numbered as in the SMILES, hydrogens last, ±0.1 kcal/mol):

O=C(O)CC#CCBr:

{"conformer": "1", "shape": "O1-C2-O3-H9 0°; O1-C2-C4-C5 0°", "delta_e_kcal_per_mol": 0.00}
{"conformer": "2", "shape": "O1-C2-O3-H9 0°; O1-C2-C4-C5 -1°", "delta_e_kcal_per_mol": 0.02}
{"conformer": "3", "shape": "O1-C2-O3-H9 1°; O1-C2-C4-C5 -134°", "delta_e_kcal_per_mol": 0.57}
{"conformer": "4", "shape": "O1-C2-O3-H9 0°; O1-C2-C4-C5 135°", "delta_e_kcal_per_mol": 0.59}
{"conformer": "5", "shape": "O1-C2-O3-H9 180°; O1-C2-C4-C5 -180°", "delta_e_kcal_per_mol": 1.56}

Cc1nnc(C#N)nc1C(C)(C)CCN[C@@]1(OCC(C)(C)C)CO1:

{"conformer": "1", "shape": "N8-C9-C10-C11 80°; C9-C10-C13-C14 -76°; C10-C13-C14-N15 55°; C13-C14-N15-C16 -164°; C14-N15-C16-O17 -170°", "delta_e_kcal_per_mol": 0.00}
{"conformer": "2", "shape": "N8-C9-C10-C11 4°; C9-C10-C13-C14 65°; C10-C13-C14-N15 -64°; C13-C14-N15-C16 179°; C14-N15-C16-O17 -64°", "delta_e_kcal_per_mol": 1.24}
{"conformer": "3", "shape": "N8-C9-C10-C11 8°; C9-C10-C13-C14 68°; C10-C13-C14-N15 -60°; C13-C14-N15-C16 -150°; C14-N15-C16-O17 -176°", "delta_e_kcal_per_mol": 1.40}
{"conformer": "4", "shape": "N8-C9-C10-C11 45°; C9-C10-C13-C14 -64°; C10-C13-C14-N15 177°; C13-C14-N15-C16 -70°; C14-N15-C16-O17 -48°", "delta_e_kcal_per_mol": 3.66}
{"conformer": "5", "shape": "N8-C9-C10-C11 -3°; C9-C10-C13-C14 -160°; C10-C13-C14-N15 83°; C13-C14-N15-C16 -156°; C14-N15-C16-O17 -176°", "delta_e_kcal_per_mol": 5.16}

N[C@@H]1COO1:

{"conformer": "1", "shape": "H6-N1-C2-C3 56°", "delta_e_kcal_per_mol": 0.00}
{"conformer": "2", "shape": "H6-N1-C2-C3 -112°", "delta_e_kcal_per_mol": 2.92}

CN(C)/C=C/C(=O)CC(F)F:

{"conformer": "1", "shape": "C1-N2-C4-C5 5°; C4-C5-C6-O7 0°; C5-C6-C8-C9 -136°; C6-C8-C9-F10 -172°", "delta_e_kcal_per_mol": 0.00}
{"conformer": "2", "shape": "C1-N2-C4-C5 168°; C4-C5-C6-O7 -2°; C5-C6-C8-C9 127°; C6-C8-C9-F10 172°", "delta_e_kcal_per_mol": 0.04}
{"conformer": "3", "shape": "C1-N2-C4-C5 160°; C4-C5-C6-O7 171°; C5-C6-C8-C9 101°; C6-C8-C9-F10 173°", "delta_e_kcal_per_mol": 1.04}
{"conformer": "4", "shape": "C1-N2-C4-C5 161°; C4-C5-C6-O7 -178°; C5-C6-C8-C9 162°; C6-C8-C9-F10 -74°", "delta_e_kcal_per_mol": 1.30}
{"conformer": "5", "shape": "C1-N2-C4-C5 -165°; C4-C5-C6-O7 3°; C5-C6-C8-C9 62°; C6-C8-C9-F10 47°", "delta_e_kcal_per_mol": 2.22}

CP(C)c1c(Cl)cccc1NC(=O)N[C@@H]1CCCO1:

{"conformer": "1", "shape": "C1-P2-C4-C5 -53°; C9-C10-N11-C12 -14°; C10-N11-C12-O13 3°; N11-C12-N14-C15 -167°; C12-N14-C15-C16 -83°", "delta_e_kcal_per_mol": 0.00}
{"conformer": "2", "shape": "C1-P2-C4-C5 -53°; C9-C10-N11-C12 -2°; C10-N11-C12-O13 3°; N11-C12-N14-C15 168°; C12-N14-C15-C16 62°", "delta_e_kcal_per_mol": 0.57}
{"conformer": "3", "shape": "C1-P2-C4-C5 -54°; C9-C10-N11-C12 -5°; C10-N11-C12-O13 -1°; N11-C12-N14-C15 -168°; C12-N14-C15-C16 -74°", "delta_e_kcal_per_mol": 0.82}
{"conformer": "4", "shape": "C1-P2-C4-C5 50°; C9-C10-N11-C12 28°; C10-N11-C12-O13 3°; N11-C12-N14-C15 30°; C12-N14-C15-C16 52°; hydrogen bond N11-H···O19 2.09 Å", "delta_e_kcal_per_mol": 1.58}

N=C(Br)CCN:

{"conformer": "1", "shape": "N1-C2-C4-C5 112°; C2-C4-C5-N6 -59°; C4-C5-N6-H12 -53°", "delta_e_kcal_per_mol": 0.00}
{"conformer": "2", "shape": "N1-C2-C4-C5 -120°; C2-C4-C5-N6 54°; C4-C5-N6-H12 63°", "delta_e_kcal_per_mol": 0.54}
{"conformer": "3", "shape": "N1-C2-C4-C5 -105°; C2-C4-C5-N6 -180°; C4-C5-N6-H12 -59°", "delta_e_kcal_per_mol": 0.81}
{"conformer": "4", "shape": "N1-C2-C4-C5 91°; C2-C4-C5-N6 77°; C4-C5-N6-H12 177°", "delta_e_kcal_per_mol": 1.91}
{"conformer": "5", "shape": "N1-C2-C4-C5 71°; C2-C4-C5-N6 59°; C4-C5-N6-H12 65°", "delta_e_kcal_per_mol": 2.12}